# Effects of one substituent (calculated, isolated molecules, 298.15 K, ±0.5 kcal/mol)

## Bond dissociation enthalpy

substituent: molecule | product | bond dissociation enthalpy (kcal/mol)
chloro: O=NOCC(=O)NCCl | O=NOCC(=O)N[CH]Cl + [H] | 94.8
benzyl: O=NOCC(=O)NCCc1ccccc1 | O=NOCC(=O)N[CH]Cc1ccccc1 + [H] | 93.7
fluoro: O=NOCC(=O)NCF | O=NOCC(=O)N[CH]F + [H] | 98.9
carbamoyl: NC(=O)CNC(=O)CON=O | NC(=O)[CH]NC(=O)CON=O + [H] | 85.8
methoxy: COCNC(=O)CON=O | CO[CH]NC(=O)CON=O + [H] | 94.5
H: CNC(=O)CON=O | [CH2]NC(=O)CON=O + [H] | 94.0
acetamido: CC(=O)NCNC(=O)CON=O | CC(=O)N[CH]NC(=O)CON=O + [H] | 97.3
methyl: CCNC(=O)CON=O | C[CH]NC(=O)CON=O + [H] | 93.0

bromo: CC(CCBr)[N+](=O)[O-] | [CH3] + O=[N+]([O-])[CH]CCBr | 88.7
vinyl: C=CCCC(C)[N+](=O)[O-] | C=CCC[CH][N+](=O)[O-] + [CH3] | 88.6
hydroxy: CC(CCO)[N+](=O)[O-] | [CH3] + O=[N+]([O-])[CH]CCO | 88.3
fluoro: CC(CCF)[N+](=O)[O-] | [CH3] + O=[N+]([O-])[CH]CCF | 88.5
ethyl: CCCCC(C)[N+](=O)[O-] | CCCC[CH][N+](=O)[O-] + [CH3] | 88.0
cyclopropyl: CC(CCC1CC1)[N+](=O)[O-] | [CH3] + O=[N+]([O-])[CH]CCC1CC1 | 88.0
methoxycarbonyl: COC(=O)CCC(C)[N+](=O)[O-] | COC(=O)CC[CH][N+](=O)[O-] + [CH3] | 88.4
methylsulfonyl: CC(CCS(C)(=O)=O)[N+](=O)[O-] | [CH3] + CS(=O)(=O)CC[CH][N+](=O)[O-] | 89.0
mercapto: CC(CCS)[N+](=O)[O-] | [CH3] + O=[N+]([O-])[CH]CCS | 89.2
carbamoyl: CC(CCC(N)=O)[N+](=O)[O-] | [CH3] + NC(=O)CC[CH][N+](=O)[O-] | 88.4
amino: CC(CCN)[N+](=O)[O-] | [CH3] + NCC[CH][N+](=O)[O-] | 88.8
trifluoromethyl: CC(CCC(F)(F)F)[N+](=O)[O-] | [CH3] + O=[N+]([O-])[CH]CCC(F)(F)F | 88.8
aminomethyl: CC(CCCN)[N+](=O)[O-] | [CH3] + NCCC[CH][N+](=O)[O-] | 87.4
acetyl: CC(=O)CCC(C)[N+](=O)[O-] | CC(=O)CC[CH][N+](=O)[O-] + [CH3] | 89.4
nitro: CC(CC[N+](=O)[O-])[N+](=O)[O-] | [CH3] + O=[N+]([O-])[CH]CC[N+](=O)[O-] | 88.1
benzyl: CC(CCCc1ccccc1)[N+](=O)[O-] | [CH3] + O=[N+]([O-])[CH]CCCc1ccccc1 | 88.1
tert-butyl: CC(CCC(C)(C)C)[N+](=O)[O-] | [CH3] + CC(C)(C)CC[CH][N+](=O)[O-] | 87.9
dimethylamino: CC(CCN(C)C)[N+](=O)[O-] | [CH3] + CN(C)CC[CH][N+](=O)[O-] | 88.2
cyano: CC(CCC#N)[N+](=O)[O-] | [CH3] + N#CCC[CH][N+](=O)[O-] | 89.0
H: CCC(C)[N+](=O)[O-] | CC[CH][N+](=O)[O-] + [CH3] | 88.3

## Deprotonation enthalpy

substituent: molecule | product | deprotonation enthalpy (kcal/mol)
nitro: CCc1cccc(CC[N+](=O)[O-])c1 | CCc1cccc(C[CH-][N+](=O)[O-])c1 | 352.1
methoxycarbonyl: CCc1cccc(CCC(=O)OC)c1 | CCc1cccc(C[CH-]C(=O)OC)c1 | 367.0
carboxy: CCc1cccc(CCC(=O)O)c1 | CCc1cccc(C[CH-]C(=O)O)c1 | 364.0
methylsulfonyl: CCc1cccc(CCS(C)(=O)=O)c1 | CCc1cccc(C[CH-]S(C)(=O)=O)c1 | 365.9
acetyl: CCc1cccc(CCC(C)=O)c1 | CCc1cccc(C[CH-]C(C)=O)c1 | 361.0
formyl: CCc1cccc(CCC=O)c1 | CCc1cccc(C[CH-]C=O)c1 | 358.2
cyano: CCc1cccc(CCC#N)c1 | CCc1cccc(C[CH-]C#N)c1 | 370.5
carbamoyl: CCc1cccc(CCC(N)=O)c1 | CCc1cccc(C[CH-]C(N)=O)c1 | 369.9